Bond lengths and angles (computed, isolated molecules, atoms numbered as in the SMILES, hydrogens last)

Nc1ccc([C@@H]2CC[C@@H](CO)C2=O)cc1:

{"bond": "N1-C2", "length_angstrom": 1.397}
{"bond": "C2:C3", "length_angstrom": 1.397}
{"bond": "C3:C4", "length_angstrom": 1.386}
{"bond": "C4:C5", "length_angstrom": 1.395}
{"bond": "C5-C6", "length_angstrom": 1.499}
{"bond": "C6-C7", "length_angstrom": 1.534}
{"bond": "C7-C8", "length_angstrom": 1.532}
{"bond": "C8-C9", "length_angstrom": 1.528}
{"bond": "C9-C10", "length_angstrom": 1.520}
{"bond": "C10-O11", "length_angstrom": 1.410}
{"bond": "C9-C12", "length_angstrom": 1.522}
{"bond": "C12=O13", "length_angstrom": 1.210}
{"bond": "C5:C14", "length_angstrom": 1.391}
{"bond": "C14:C15", "length_angstrom": 1.389}
{"bond": "C15:C2", "length_angstrom": 1.394}
{"bond": "C12-C6", "length_angstrom": 1.529}

{"angle": "N1-C2-C3", "value_degrees": 120.6}
{"angle": "N1-C2-C15", "value_degrees": 120.8}
{"angle": "C3-C2-C15", "value_degrees": 118.6}
{"angle": "C2-C3-C4", "value_degrees": 120.5}
{"angle": "C3-C4-C5", "value_degrees": 121.3}
{"angle": "C4-C5-C6", "value_degrees": 120.9}
{"angle": "C4-C5-C14", "value_degrees": 117.9}
{"angle": "C6-C5-C14", "value_degrees": 121.3}
{"angle": "C5-C6-C7", "value_degrees": 116.7}
{"angle": "C5-C6-C12", "value_degrees": 114.9}
{"angle": "C7-C6-C12", "value_degrees": 103.0}
{"angle": "C6-C7-C8", "value_degrees": 103.9}
{"angle": "C7-C8-C9", "value_degrees": 103.7}
{"angle": "C8-C9-C10", "value_degrees": 116.5}

Nc1ccc([C@@H]2CC[C@H](CO)C2=O)cc1:

{"bond": "N1-C2", "length_angstrom": 1.397}
{"bond": "C2:C3", "length_angstrom": 1.393}
{"bond": "C3:C4", "length_angstrom": 1.391}
{"bond": "C4:C5", "length_angstrom": 1.392}
{"bond": "C5-C6", "length_angstrom": 1.518}
{"bond": "C6-C7", "length_angstrom": 1.530}
{"bond": "C7-C8", "length_angstrom": 1.536}
{"bond": "C8-C9", "length_angstrom": 1.527}
{"bond": "C9-C10", "length_angstrom": 1.521}
{"bond": "C10-O11", "length_angstrom": 1.410}
{"bond": "C9-C12", "length_angstrom": 1.521}
{"bond": "C12=O13", "length_angstrom": 1.211}
{"bond": "C5:C14", "length_angstrom": 1.397}
{"bond": "C14:C15", "length_angstrom": 1.385}
{"bond": "C15:C2", "length_angstrom": 1.397}
{"bond": "C12-C6", "length_angstrom": 1.533}

{"angle": "N1-C2-C3", "value_degrees": 120.9}
{"angle": "N1-C2-C15", "value_degrees": 120.6}
{"angle": "C3-C2-C15", "value_degrees": 118.4}
{"angle": "C2-C3-C4", "value_degrees": 120.6}
{"angle": "C3-C4-C5", "value_degrees": 121.3}
{"angle": "C4-C5-C6", "value_degrees": 123.4}
{"angle": "C4-C5-C14", "value_degrees": 117.7}
{"angle": "C6-C5-C14", "value_degrees": 118.9}
{"angle": "C5-C6-C7", "value_degrees": 115.8}
{"angle": "C5-C6-C12", "value_degrees": 108.7}
{"angle": "C7-C6-C12", "value_degrees": 102.8}
{"angle": "C6-C7-C8", "value_degrees": 104.8}
{"angle": "C7-C8-C9", "value_degrees": 103.7}
{"angle": "C8-C9-C10", "value_degrees": 116.2}